Computed bond strengths (isolated molecules, 298.15 K, some bonds left out, machine-learned potential, ±0.6 kcal/mol)

COCCC(O)(C#N)[Si](C)(C)C:

bond	radicals formed	bond dissociation enthalpy (kcal/mol)
C-Si	COCC[C](O)C#N + C[Si](C)C	76.3
C-C	[CH2]COC + C[Si](C)(C)[C](O)C#N	77.8
C-O	COCC[C](C#N)[Si](C)(C)C + hydroxyl radical, [OH]	84.4
C-O	methyl radical, [CH3] + C[Si](C)(C)C(O)(C#N)CC[O]	85.6
C-O	methoxy radical, C[O] + [CH2]CC(O)(C#N)[Si](C)(C)C	88.6
C-C	[CH2]OC + [CH2]C(O)(C#N)[Si](C)(C)C	88.9
C-Si	COCCC(O)(C#N)[Si](C)C + methyl radical, [CH3]	93.6
C-H	CO[CH]CC(O)(C#N)[Si](C)(C)C + hydrogen atom, [H]	96.4
C-H	[CH2]OCCC(O)(C#N)[Si](C)(C)C + hydrogen atom, [H]	97.6
O-H	COCCC([O])(C#N)[Si](C)(C)C + hydrogen atom, [H]	99.3
C-H	COC[CH]C(O)(C#N)[Si](C)(C)C + hydrogen atom, [H]	101.2
C-H	[CH2][Si](C)(C)C(O)(C#N)CCOC + hydrogen atom, [H]	101.3
C-C	COCC[C](O)[Si](C)(C)C + [C]#N	110.9

COc1ccc(C(O)(C#N)CC(F)F)cc1:

bond	radicals formed	bond dissociation enthalpy (kcal/mol)
C-O	methyl radical, [CH3] + N#CC(O)(CC(F)F)c1ccc([O])cc1	66.6
C-C	COc1ccc([C](O)C#N)cc1 + [CH2]C(F)F	68.9
C-O	COc1ccc([C](C#N)CC(F)F)cc1 + hydroxyl radical, [OH]	74.3
C-C	COc1cc[c]cc1 + N#C[C](O)CC(F)F	90.8
C-C	[CH2]C(O)(C#N)c1ccc(OC)cc1 + F[CH]F	96.2
C-H	[CH2]Oc1ccc(C(O)(C#N)CC(F)F)cc1 + hydrogen atom, [H]	97.9
C-C	COc1ccc([C](O)CC(F)F)cc1 + [C]#N	100.1
C-H	COc1ccc(C(O)(C#N)C[C](F)F)cc1 + hydrogen atom, [H]	102.2
C-O	methoxy radical, C[O] + N#CC(O)(CC(F)F)c1cc[c]cc1	102.5
C-H	COc1ccc(C(O)(C#N)[CH]C(F)F)cc1 + hydrogen atom, [H]	103.5
O-H	COc1ccc(C([O])(C#N)CC(F)F)cc1 + hydrogen atom, [H]	108.7
C-H	COc1c[c]c(C(O)(C#N)CC(F)F)cc1 + hydrogen atom, [H]	112.8
C-H	COc1[c]cc(C(O)(C#N)CC(F)F)cc1 + hydrogen atom, [H]	113.6
C-F	COc1ccc(C(O)(C#N)C[CH]F)cc1 + fluorine atom, [F]	120.0

COc1ccc(C(O)(C#N)CN(C)C)cc1:

bond	radicals formed	bond dissociation enthalpy (kcal/mol)
C-C	COc1ccc([C](O)C#N)cc1 + [CH2]N(C)C	62.4
C-O	methyl radical, [CH3] + CN(C)CC(O)(C#N)c1ccc([O])cc1	65.6
C-O	COc1ccc([C](C#N)CN(C)C)cc1 + hydroxyl radical, [OH]	76.6
C-N	C[N]CC(O)(C#N)c1ccc(OC)cc1 + methyl radical, [CH3]	78.4
C-N	[CH2]C(O)(C#N)c1ccc(OC)cc1 + C[N]C	83.9
C-C	COc1cc[c]cc1 + CN(C)C[C](O)C#N	89.7
C-H	COc1ccc(C(O)(C#N)[CH]N(C)C)cc1 + hydrogen atom, [H]	94.2
C-H	[CH2]N(C)CC(O)(C#N)c1ccc(OC)cc1 + hydrogen atom, [H]	94.4
C-H	[CH2]Oc1ccc(C(O)(C#N)CN(C)C)cc1 + hydrogen atom, [H]	97.8
C-C	COc1ccc([C](O)CN(C)C)cc1 + [C]#N	100.3
C-O	methoxy radical, C[O] + CN(C)CC(O)(C#N)c1cc[c]cc1	102.3
C-H	COc1[c]cc(C(O)(C#N)CN(C)C)cc1 + hydrogen atom, [H]	112.9
C-H	COc1c[c]c(C(O)(C#N)CN(C)C)cc1 + hydrogen atom, [H]	113.0

COc1ccc(CC(O)(C#N)C(F)F)cc1:

bond	radicals formed	bond dissociation enthalpy (kcal/mol)
C-O	methyl radical, [CH3] + N#CC(O)(Cc1ccc([O])cc1)C(F)F	66.4
C-C	[CH2]c1ccc(OC)cc1 + N#C[C](O)C(F)F	70.4
C-C	COc1ccc(C[C](O)C#N)cc1 + F[CH]F	80.3
C-O	COc1ccc(C[C](C#N)C(F)F)cc1 + hydroxyl radical, [OH]	87.5
C-H	COc1ccc([CH]C(O)(C#N)C(F)F)cc1 + hydrogen atom, [H]	91.8
C-H	[CH2]Oc1ccc(CC(O)(C#N)C(F)F)cc1 + hydrogen atom, [H]	98.1
C-O	methoxy radical, C[O] + N#CC(O)(Cc1cc[c]cc1)C(F)F	102.5
C-H	COc1ccc(CC(O)(C#N)[C](F)F)cc1 + hydrogen atom, [H]	103.7
C-C	COc1cc[c]cc1 + [CH2]C(O)(C#N)C(F)F	107.4
C-C	COc1ccc(C[C](O)C(F)F)cc1 + [C]#N	110.3
O-H	COc1ccc(CC([O])(C#N)C(F)F)cc1 + hydrogen atom, [H]	110.3
C-H	COc1c[c]c(CC(O)(C#N)C(F)F)cc1 + hydrogen atom, [H]	112.6
C-H	COc1[c]cc(CC(O)(C#N)C(F)F)cc1 + hydrogen atom, [H]	113.2
C-F	COc1ccc(CC(O)(C#N)[CH]F)cc1 + fluorine atom, [F]	120.7

COc1ccc(CC(O)(C#N)CN)cc1:

bond	radicals formed	bond dissociation enthalpy (kcal/mol)
C-O	methyl radical, [CH3] + N#CC(O)(CN)Cc1ccc([O])cc1	65.0
C-C	[CH2]c1ccc(OC)cc1 + N#C[C](O)CN	67.2
C-C	COc1ccc(C[C](O)C#N)cc1 + [CH2]N	75.1
C-O	COc1ccc(C[C](C#N)CN)cc1 + hydroxyl radical, [OH]	89.4
C-N	[CH2]C(O)(C#N)Cc1ccc(OC)cc1 + amino radical, [NH2]	90.5
C-H	COc1ccc([CH]C(O)(C#N)CN)cc1 + hydrogen atom, [H]	91.5
C-H	COc1ccc(CC(O)(C#N)[CH]N)cc1 + hydrogen atom, [H]	94.7
C-H	[CH2]Oc1ccc(CC(O)(C#N)CN)cc1 + hydrogen atom, [H]	97.8
N-H	COc1ccc(CC(O)(C#N)C[NH])cc1 + hydrogen atom, [H]	101.9
C-O	methoxy radical, C[O] + N#CC(O)(CN)Cc1cc[c]cc1	102.1
C-C	COc1cc[c]cc1 + [CH2]C(O)(C#N)CN	106.4
O-H	COc1ccc(CC([O])(C#N)CN)cc1 + hydrogen atom, [H]	109.3
C-H	COc1c[c]c(CC(O)(C#N)CN)cc1 + hydrogen atom, [H]	112.4
C-H	COc1[c]cc(CC(O)(C#N)CN)cc1 + hydrogen atom, [H]	112.6
C-C	COc1ccc(C[C](O)CN)cc1 + [C]#N	113.5

CP(C)C(C)(O)C#N:

bond	radicals formed	bond dissociation enthalpy (kcal/mol)
C-P	C[P]C + C[C](O)C#N	58.4
C-C	CP(C)[C](O)C#N + methyl radical, [CH3]	75.5
C-P	methyl radical, [CH3] + C[P]C(C)(O)C#N	75.8
C-O	C[C](C#N)P(C)C + hydroxyl radical, [OH]	80.3
O-H	CP(C)C(C)([O])C#N + hydrogen atom, [H]	97.3
C-H	[CH2]P(C)C(C)(O)C#N + hydrogen atom, [H]	98.9
C-H	[CH2]C(O)(C#N)P(C)C + hydrogen atom, [H]	101.5
C-C	C[C](O)P(C)C + [C]#N	109.6

CP(C)C(O)(C#N)CB(O)O:

bond	radicals formed	bond dissociation enthalpy (kcal/mol)
C-P	C[P]C + N#C[C](O)CB(O)O	58.9
C-C	CP(C)[C](O)C#N + [CH2]B(O)O	72.8
C-P	methyl radical, [CH3] + C[P]C(O)(C#N)CB(O)O	76.3
C-O	CP(C)[C](C#N)CB(O)O + hydroxyl radical, [OH]	80.1
C-H	CP(C)C(O)(C#N)[CH]B(O)O + hydrogen atom, [H]	95.1
O-H	CP(C)C([O])(C#N)CB(O)O + hydrogen atom, [H]	95.8
C-H	[CH2]P(C)C(O)(C#N)CB(O)O + hydrogen atom, [H]	97.9
C-B	[CH2]C(O)(C#N)P(C)C + O[B]O	105.4
C-C	CP(C)[C](O)CB(O)O + [C]#N	110.4
O-H	CP(C)C(O)(C#N)CB([O])O + hydrogen atom, [H]	115.5
B-O	CP(C)C(O)(C#N)C[B]O + hydroxyl radical, [OH]	150.3

CP(C)C(O)(C#N)Cc1ccncc1:

bond	radicals formed	bond dissociation enthalpy (kcal/mol)
C-P	C[P]C + N#C[C](O)Cc1ccncc1	61.1
C-C	CP(C)[C](O)C#N + [CH2]c1ccncc1	64.9
C-P	methyl radical, [CH3] + C[P]C(O)(C#N)Cc1ccncc1	76.1
C-O	CP(C)[C](C#N)Cc1ccncc1 + hydroxyl radical, [OH]	81.7
C-H	CP(C)C(O)(C#N)[CH]c1ccncc1 + hydrogen atom, [H]	92.8
O-H	CP(C)C([O])(C#N)Cc1ccncc1 + hydrogen atom, [H]	97.2
C-H	[CH2]P(C)C(O)(C#N)Cc1ccncc1 + hydrogen atom, [H]	98.9
C-C	[CH2]C(O)(C#N)P(C)C + [c]1ccncc1	103.4
C-H	CP(C)C(O)(C#N)Cc1c[c]ncc1 + hydrogen atom, [H]	107.8
C-C	CP(C)[C](O)Cc1ccncc1 + [C]#N	110.2
C-H	CP(C)C(O)(C#N)Cc1[c]cncc1 + hydrogen atom, [H]	113.9